Computed geometry (isolated molecules, Å, at the energy minimum)

20
C7H11NO
C 1.0315 2.2423 -0.2509
H 0.4849 2.9701 -0.8683
H -1.3445 1.0390 -1.1471
H 0.7388 2.3833 0.7870
H 0.6249 1.2939 -2.7344
H -0.1581 -0.4882 2.3750
H 1.0130 -0.3848 -2.3051
H 0.8803 -0.9448 1.0267
H -2.5163 -1.3399 1.0324
C -1.0466 -0.2871 0.4464
C -0.9764 -3.5071 1.7601
C 1.1785 0.6545 -2.0309
H 2.0980 2.4432 -0.3461
N 0.7619 0.8669 -0.6520
H 2.2401 0.8781 -2.1265
O -2.3872 -0.4818 0.6144
H -1.3126 -4.5049 1.8964
C -0.5564 -2.3869 1.6088
C -0.6175 0.5538 -0.4952
C -0.1363 -0.9996 1.4094

Structure: C#CC/C(O)=C\N(C)C

33
C10H16N4O2S
H 0.2818 0.2906 3.4970
C -1.5427 1.3257 3.0029
C -0.4836 0.2905 0.0148
O -1.1560 0.7480 -2.4923
C 0.7308 1.5284 1.8137
C 0.3533 -1.7700 -2.9746
H -1.8455 2.3546 2.7876
H -0.6067 -0.7658 -0.2360
N 1.2725 0.3325 -2.0778
H 3.6928 -3.2676 -2.1837
H -0.1014 -3.7423 -3.6738
H 1.7828 1.7019 2.0416
C 1.3755 -1.0246 -2.3853
N 0.6773 0.4330 0.8505
S -0.1138 1.0755 -1.5727
H -2.5866 0.5201 -0.1862
H -1.8369 -0.6174 2.0974
C 2.7228 -2.8446 -2.4079
H 0.3012 2.0042 3.8551
C -0.0243 1.2700 3.1146
H 0.9309 -0.4451 1.2751
O 0.2619 2.4298 -1.3305
C -1.8167 0.8528 0.5091
C 0.6431 -3.0985 -3.2243
C -2.1510 0.4187 1.9369
H 2.0822 0.6687 -1.5715
H -1.7984 1.9434 0.4541
H -1.9742 1.0742 3.9734
N 2.5631 -1.5581 -2.0995
H -0.5961 -1.3295 -3.2299
H 0.3713 2.4306 1.3184
H -3.2353 0.4321 2.0520
N 1.8256 -3.6620 -2.9483

Structure: O=S(=O)(Nc1ccncn1)[C@@H]1CCCCCN1

13
C4H4ClF3O
C 0.0977 0.0716 -0.0949
H -0.2511 -1.9523 0.2847
H -0.6071 0.3127 2.3729
F 1.1934 0.5318 -3.3128
Cl -2.4106 -1.1958 2.3038
C -0.6917 -0.7292 2.0795
H 0.0974 1.1050 0.2214
C -0.2630 -0.9446 0.6758
F 1.8258 1.6219 -1.5653
C 0.8267 0.9280 -2.1136
O 0.5144 -0.1667 -1.3915
H -0.1265 -1.3455 2.7717
F -0.2055 1.7630 -2.2315

Structure: FC(F)(F)O/C=C/CCl

22
C7H11NO2S
C 1.0733 0.8316 0.5105
C 0.7749 -0.7463 2.4249
H 1.0428 -1.2550 0.3063
H -1.3196 -0.8334 0.8323
C -1.4322 1.1214 -2.7264
O 1.2640 2.3362 -1.2724
C 1.0018 0.0867 -1.9626
H 1.0358 1.6867 1.1750
H 0.8566 0.1445 3.0480
H -2.5012 0.9558 -2.8327
H 1.5036 -1.4687 2.7911
H -1.2583 1.9492 -2.0439
C 1.0046 -0.4144 0.9904
N -1.5082 -1.2828 1.7114
S -0.7364 -0.4122 -2.0841
H 1.3422 0.4687 -2.9223
C 1.1561 1.1748 -0.9240
H -2.4244 -1.6508 1.8905
O -0.8363 -1.8708 3.7865
C -0.5963 -1.3590 2.7117
H -1.0035 1.3507 -3.6989
H 1.5607 -0.8128 -1.7116

Structure: CSCC(=O)/C=C/CC(N)=O

24
C10H12OS
H -2.9885 4.4473 1.4601
H -1.0656 1.9470 -2.3523
C 0.4685 -0.9041 -1.1755
S -0.7831 3.5723 1.7622
C 1.4939 -3.1002 -0.8763
C -0.5298 1.8150 -0.2623
H -2.6161 4.0641 3.1626
C -0.6089 1.3009 -1.6125
H -2.9931 2.7396 2.0186
H 0.7126 -2.3186 -2.7128
C 2.6654 -5.0020 0.5826
H 0.6287 -0.6907 -0.1271
C -0.9946 3.0196 0.0932
H 2.5605 -5.9785 0.1142
H 3.7275 -4.7925 0.6999
O -0.2738 2.4240 2.5457
H -0.2888 -0.1792 -3.0549
H -0.0825 1.2145 0.5214
C -0.1649 0.0876 -2.0115
C 2.0246 -3.9692 -0.2229
H 2.2174 -5.0470 1.5735
H -1.4408 3.7262 -0.5968
C -2.5378 3.7205 2.1342
C 0.8695 -2.0966 -1.6631

Structure: CC#C/C=C/C=C\C=C\[S@@](C)=O